Calculated conformers (gas phase, atoms numbered as in the SMILES, hydrogens last, from a machine-learned potential, ±0.1 kcal/mol):

**O=[N+]([O-])[C@@H]1CO[C@H](c2ccccc2)C1**

conformer  shape                               relative energy (kcal/mol)
1          O1-N2-C4-C5 91°; O6-C7-C8-C9 129°   0.00
2          O1-N2-C4-C5 -7°; O6-C7-C8-C9 -37°   0.79
3          O1-N2-C4-C5 -20°; O6-C7-C8-C9 -18°  1.33
4          O1-N2-C4-C5 164°; O6-C7-C8-C9 -5°   1.46

**O=[N+]([O-])N[C@@H]1C[C@H](S)CO1**

conformer  shape                                                    relative energy (kcal/mol)
1          O1-N2-N4-C5 -150°; N2-N4-C5-C6 -176°; C6-C7-S8-H16 176°  0.00
2          O1-N2-N4-C5 -29°; N2-N4-C5-C6 73°; C6-C7-S8-H16 -58°     0.08
3          O1-N2-N4-C5 34°; N2-N4-C5-C6 -176°; C6-C7-S8-H16 -59°    0.09
4          O1-N2-N4-C5 26°; N2-N4-C5-C6 -82°; C6-C7-S8-H16 -55°     0.73
5          O1-N2-N4-C5 -30°; N2-N4-C5-C6 74°; C6-C7-S8-H16 174°     0.87

**O=[N+]([O-])N[C@@H]1CCCO1**

conformer  shape                                relative energy (kcal/mol)
1          O1-N2-N4-C5 -154°; N2-N4-C5-C6 -92°  0.00
2          O1-N2-N4-C5 34°; N2-N4-C5-C6 -176°   0.32
3          O1-N2-N4-C5 152°; N2-N4-C5-C6 74°    0.86
4          O1-N2-N4-C5 148°; N2-N4-C5-C6 67°    0.96
5          O1-N2-N4-C5 26°; N2-N4-C5-C6 -83°    0.96

**O=[N+]([O-])O[C@@H]1C[C@H](C2CC2)CO1**

conformer  shape                                                  relative energy (kcal/mol)
1          O1-N2-O4-C5 -168°; N2-O4-C5-C6 -173°; C6-C7-C8-C9 88°  0.00
2          O1-N2-O4-C5 15°; N2-O4-C5-C6 -175°; C6-C7-C8-C9 159°   0.13
3          O1-N2-O4-C5 14°; N2-O4-C5-C6 -173°; C6-C7-C8-C9 31°    0.87
4          O1-N2-O4-C5 10°; N2-O4-C5-C6 -173°; C6-C7-C8-C9 -93°   1.68
5          O1-N2-O4-C5 0°; N2-O4-C5-C6 -80°; C6-C7-C8-C9 -92°     3.04